Electron affinities of radicals (computed, isolated molecules, 298.15 K, ±0.5 kcal/mol)

| radical | anion | electron affinity (kcal/mol) |
| --- | --- | --- |
| N#C[CH]C(O)CC(F)(F)F | N#C[CH-]C(O)CC(F)(F)F | 51.9 |
| N#C[CH]C(O)CC(=O)O | N#C[CH-]C(O)CC(=O)O | 55.5 |
| N#CCC(O)[CH]C(=O)O | N#CCC(O)[CH-]C(=O)O | 61.6 |
| N#CCC([O])CC(F)(F)F | N#CCC([O-])CC(F)(F)F | 70.8 |
| N#CCC(O)CC([O])=O | N#CCC(O)CC(=O)[O-] | 98.7 |